Computed isomers of C7H9F3O (isolated molecules, 298.15 K, ±0.9 kJ/mol)

isomer: relative enthalpy (kJ/mol)
C=C(C)C/C=C\OC(F)(F)F: 0
C=C(C)C/C=C/OC(F)(F)F: 2